**Computed conformers (gas phase, atoms numbered as in the SMILES, hydrogens last, from a machine-learned potential, ±0.1 kcal/mol)**

N#CCc1nc(NC(=O)[C@@H]2CC[C@H]3C[C@@H](S)[C@@H](Cl)C[C@@]32C#N)no1

conformer	shape	relative energy (kcal/mol)
1	C2-C3-C4-N5 125°; N5-C6-N7-C8 -16°; C6-N7-C8-O9 177°; N7-C8-C10-C11 -152°; C14-C15-S16-H37 67°; C12 on C13 equatorial; S16 on C15 equatorial; Cl18 on C17 axial; C21 on C20 axial; C10 on C20 equatorial	0.00
2	C2-C3-C4-N5 -9°; N5-C6-N7-C8 179°; C6-N7-C8-O9 2°; N7-C8-C10-C11 -144°; C14-C15-S16-H37 66°; C12 on C13 equatorial; S16 on C15 equatorial; Cl18 on C17 axial; C21 on C20 axial; C10 on C20 equatorial	1.64
3	C2-C3-C4-N5 105°; N5-C6-N7-C8 -178°; C6-N7-C8-O9 1°; N7-C8-C10-C11 -143°; C14-C15-S16-H37 67°; C12 on C13 equatorial; S16 on C15 equatorial; Cl18 on C17 axial; C21 on C20 axial; C10 on C20 equatorial	1.77
4	C2-C3-C4-N5 89°; N5-C6-N7-C8 -11°; C6-N7-C8-O9 -173°; N7-C8-C10-C11 -82°; C14-C15-S16-H37 67°; C12 on C13 equatorial; S16 on C15 equatorial; Cl18 on C17 axial; C21 on C20 axial; C10 on C20 equatorial	2.12

N#CCc1nc(NC(=O)[C@@H]2CC[C@H]3C[C@@H](S)[C@@H](Cl)C[C@]32C#N)no1

conformer	shape	relative energy (kcal/mol)
1	C2-C3-C4-N5 -43°; N5-C6-N7-C8 -168°; C6-N7-C8-O9 173°; N7-C8-C10-C11 -156°; C14-C15-S16-H37 -172°; C12 on C13 axial; S16 on C15 axial; Cl18 on C17 equatorial; C21 on C20 axial; C10 on C20 equatorial	0.00
2	C2-C3-C4-N5 107°; N5-C6-N7-C8 8°; C6-N7-C8-O9 171°; N7-C8-C10-C11 -156°; C14-C15-S16-H37 70°; C12 on C13 axial; S16 on C15 axial; Cl18 on C17 equatorial; C21 on C20 axial; C10 on C20 equatorial	4.13
3	C2-C3-C4-N5 119°; N5-C6-N7-C8 -39°; C6-N7-C8-O9 4°; N7-C8-C10-C11 -151°; C14-C15-S16-H37 -172°; C12 on C13 axial; S16 on C15 axial; Cl18 on C17 equatorial; C21 on C20 axial; C10 on C20 equatorial	4.56
4	C2-C3-C4-N5 89°; N5-C6-N7-C8 174°; C6-N7-C8-O9 5°; N7-C8-C10-C11 -151°; C14-C15-S16-H37 -36°; C12 on C13 axial; S16 on C15 axial; Cl18 on C17 equatorial; C21 on C20 axial; C10 on C20 equatorial	4.88
5	C2-C3-C4-N5 -13°; N5-C6-N7-C8 12°; C6-N7-C8-O9 -171°; N7-C8-C10-C11 -156°; C14-C15-S16-H37 67°	6.27

N#CCc1ncc2c(ncn2Cc2cccc(CN)c2)n1

conformer	shape	relative energy (kcal/mol)
1	C2-C3-C4-N5 59°; C10-N11-C12-C13 114°; N11-C12-C13-C14 -72°; C16-C17-C18-N19 135°; C17-C18-N19-H33 173°	0.00
2	C2-C3-C4-N5 66°; C10-N11-C12-C13 119°; N11-C12-C13-C14 -64°; C16-C17-C18-N19 133°; C17-C18-N19-H33 174°	0.06
3	C2-C3-C4-N5 53°; C10-N11-C12-C13 118°; N11-C12-C13-C14 -55°; C16-C17-C18-N19 136°; C17-C18-N19-H33 -68°	0.18
4	C2-C3-C4-N5 66°; C10-N11-C12-C13 128°; N11-C12-C13-C14 134°; C16-C17-C18-N19 145°; C17-C18-N19-H33 -72°	0.33
5	C2-C3-C4-N5 70°; C10-N11-C12-C13 126°; N11-C12-C13-C14 -46°; C16-C17-C18-N19 -145°; C17-C18-N19-H33 69°	0.38

N#CCc1nnccc1COc1cccnc1

conformer	shape	relative energy (kcal/mol)
1	C2-C3-C4-N5 -113°; C8-C9-C10-O11 14°; C9-C10-O11-C12 77°; C10-O11-C12-C13 2°	0.00
2	C2-C3-C4-N5 127°; C8-C9-C10-O11 19°; C9-C10-O11-C12 -178°; C10-O11-C12-C13 2°	0.27
3	C2-C3-C4-N5 129°; C8-C9-C10-O11 126°; C9-C10-O11-C12 175°; C10-O11-C12-C13 -3°	0.34
4	C2-C3-C4-N5 -123°; C8-C9-C10-O11 -17°; C9-C10-O11-C12 -76°; C10-O11-C12-C13 -176°	0.70
5	C2-C3-C4-N5 -125°; C8-C9-C10-O11 -137°; C9-C10-O11-C12 70°; C10-O11-C12-C13 -176°	0.85

N#CN(C(=O)C(F)(F)c1ccccc1)c1nnsn1

conformer	shape	relative energy (kcal/mol)
1	C2-N3-C4-O5 175°; N3-C4-C6-F7 167°; C4-C6-C9-C10 114°; C2-N3-C15-N16 119°	0.00
2	C2-N3-C4-O5 -165°; N3-C4-C6-F7 157°; C4-C6-C9-C10 -66°; C2-N3-C15-N16 -132°	0.00
3	C2-N3-C4-O5 -169°; N3-C4-C6-F7 45°; C4-C6-C9-C10 113°; C2-N3-C15-N16 50°	0.08
4	C2-N3-C4-O5 7°; N3-C4-C6-F7 139°; C4-C6-C9-C10 -60°; C2-N3-C15-N16 -124°	1.30

N#CN(C(=O)[C@@H]1CCCNC1)[C@@H]1CCS[C@H]2CCCCC[C@H]21

conformer	shape	relative energy (kcal/mol)
1	C2-N3-C4-O5 -177°; N3-C4-C6-C7 -82°; C2-N3-C12-C13 69°	0.00
2	C2-N3-C4-O5 -177°; N3-C4-C6-C7 -159°; C2-N3-C12-C13 68°	0.30
3	C2-N3-C4-O5 1°; N3-C4-C6-C7 -161°; C2-N3-C12-C13 61°	1.79
4	C2-N3-C4-O5 -179°; N3-C4-C6-C7 -81°; C2-N3-C12-C13 -121°	2.51
5	C2-N3-C4-O5 -176°; N3-C4-C6-C7 -83°; C2-N3-C12-C13 65°	2.99